**Enthalpies of isomers, calculated (isolated molecules, 298.15 K)**

C12H20N3OP (±0.7 kcal/mol):

| isomer | enthalpy above the lowest of these (kcal/mol) |
| --- | --- |
| CP(C)c1ccn(C(=O)N[C@H]2CCCNC2)c1 | 0.0 |
| CP(C)[C@H]1CC[C@H](OCc2ccncn2)NC1 | 18.0 |

C19H30NO2PS (±0.3 kcal/mol):

| isomer | enthalpy above the lowest of these (kcal/mol) |
| --- | --- |
| CC[C@H]1CC[C@H](Oc2cccc(P(C)C)c2)[C@H]2CSCC[C@@]2(O)N1 | 0.0 |
| CC[C@H]1CC[C@H](Oc2cccc(P(C)C)c2)[C@@H]2CSCC[C@@]2(O)N1 | 3.7 |
| CC[C@H]1CC[C@@H](Oc2cccc(P(C)C)c2)[C@H]2CSCC[C@]2(O)N1 | 1.4 |
| CC[C@H]1CC[C@H](Oc2cccc(P(C)C)c2)[C@@H]2CSCC[C@]2(O)N1 | 5.4 |

C14H25N3O (±0.3 kcal/mol):

| isomer | enthalpy above the lowest of these (kcal/mol) |
| --- | --- |
| C#CN1CCC[C@H](O)C[C@H]1NC[C@H]1CCCN1C | 1.0 |
| C#CN1CCC[C@H](O)C[C@@H]1NC[C@H]1CCCN1C | 0.0 |
| C#CN1CCC[C@H](O)C[C@@H]1NC[C@@H]1CCCN1C | 2.6 |
| C#CN1CCC[C@H](O)C[C@H]1NC[C@@H]1CCCN1C | 3.0 |

C4H9BN2O2S (±0.5 kcal/mol):

| isomer | enthalpy above the lowest of these (kcal/mol) |
| --- | --- |
| OB(O)NC(=S)NC1CC1 | 4.1 |
| CS[C@](N)(C#N)CB(O)O | 24.1 |
| C=CCNC(=S)NB(O)O | 0.0 |

C18H27N5O (±0.3 kcal/mol):

| isomer | enthalpy above the lowest of these (kcal/mol) |
| --- | --- |
| CC[C@H]1C[C@H](/N=C/c2c[nH]c3c(NN)cccc23)CO[C@H]1N(C)C | 5.9 |
| CC[C@H]1C[C@H](/N=C/c2c[nH]c3c(NN)cccc23)CO[C@@H]1N(C)C | 5.4 |
| CC[C@H]1C[C@@H](/N=C/c2c[nH]c3c(NN)cccc23)CO[C@@H]1N(C)C | 0.0 |
| CC[C@H]1C[C@H](/N=C\c2c[nH]c3c(NN)cccc23)CO[C@H]1N(C)C | 14.1 |

C4H6ClF3O (±0.4 kcal/mol):

| isomer | enthalpy above the lowest of these (kcal/mol) |
| --- | --- |
| CC[C@H](Cl)OC(F)(F)F | 4.7 |
| OCC[C@H](Cl)C(F)(F)F | 8.1 |
| O[C@H](CCl)CC(F)(F)F | 3.6 |
| O[C@H](Cl)CCC(F)(F)F | 0.0 |
| OC[C@H](Cl)CC(F)(F)F | 5.2 |

C19H25N5 (±0.3 kcal/mol):

| isomer | enthalpy above the lowest of these (kcal/mol) |
| --- | --- |
| C[C@H]1CC[C@H](C[C@](N)(C#N)Cc2ccnc3cnncc23)C[C@H]1C | 2.4 |
| C[C@H]1CC[C@@H](C[C@](N)(C#N)Cc2ccnc3cnncc23)C[C@H]1C | 4.6 |
| C[C@H]1CC[C@H](C[C@@](N)(C#N)Cc2ccnc3cnncc23)C[C@@H]1C | 1.0 |
| C[C@H]1CC[C@H](C[C@](N)(C#N)Cc2ccnc3cnncc23)C[C@@H]1C | 0.0 |

C15H27NS2 (±0.3 kcal/mol):

| isomer | enthalpy above the lowest of these (kcal/mol) |
| --- | --- |
| CC(C)(C)[C@H]1SCS[C@]23CCCC[C@@H]2CNC[C@H]13 | 0.9 |
| CC(C)(C)[C@H]1SCS[C@]23CCCC[C@H]2CNC[C@@H]13 | 4.9 |
| CC(C)(C)[C@H]1SCS[C@]23CCCC[C@@H]2CNC[C@@H]13 | 16.0 |
| CC(C)(C)[C@H]1SCS[C@]23CCCC[C@H]2CNC[C@H]13 | 0.0 |